Conformers (computed, isolated molecules, atoms numbered as in the SMILES, hydrogens last, machine-learned potential, ±0.1 kcal/mol)

Nc1ccc(CBc2ccc([N+](=O)[O-])cc2)cc1:

| conformer | shape | ΔE (kcal/mol) |
| --- | --- | --- |
| 1 | H19-N1-C2-C3 26°; C4-C5-C6-B7 -86°; C5-C6-B7-C8 -93°; C6-B7-C8-C9 -15°; C10-C11-N12-O13 2° | 0.00 |
| 2 | H19-N1-C2-C3 -26°; C4-C5-C6-B7 -85°; C5-C6-B7-C8 -93°; C6-B7-C8-C9 -15°; C10-C11-N12-O13 -178° | 0.05 |
| 3 | H19-N1-C2-C3 27°; C4-C5-C6-B7 87°; C5-C6-B7-C8 93°; C6-B7-C8-C9 -166°; C10-C11-N12-O13 3° | 0.05 |
| 4 | H19-N1-C2-C3 27°; C4-C5-C6-B7 -80°; C5-C6-B7-C8 -1°; C6-B7-C8-C9 -10°; C10-C11-N12-O13 -179° | 1.17 |

Nc1ccc(CBc2ccncc2)cc1:

| conformer | shape | ΔE (kcal/mol) |
| --- | --- | --- |
| 1 | H16-N1-C2-C3 27°; C4-C5-C6-B7 -85°; C5-C6-B7-C8 -93°; C6-B7-C8-C9 -16° | 0.00 |
| 2 | H16-N1-C2-C3 -27°; C4-C5-C6-B7 -89°; C5-C6-B7-C8 -94°; C6-B7-C8-C9 166° | 0.06 |

O=C(O)BCCc1ccccc1:

| conformer | shape | ΔE (kcal/mol) |
| --- | --- | --- |
| 1 | O1-C2-O3-H13 -1°; O1-C2-B4-C5 -85°; C2-B4-C5-C6 -172°; B4-C5-C6-C7 66°; C5-C6-C7-C8 -97° | 0.00 |
| 2 | O1-C2-O3-H13 0°; O1-C2-B4-C5 -67°; C2-B4-C5-C6 -28°; B4-C5-C6-C7 -75°; C5-C6-C7-C8 102° | 0.21 |
| 3 | O1-C2-O3-H13 1°; O1-C2-B4-C5 86°; C2-B4-C5-C6 172°; B4-C5-C6-C7 175°; C5-C6-C7-C8 83° | 0.32 |
| 4 | O1-C2-O3-H13 0°; O1-C2-B4-C5 78°; C2-B4-C5-C6 -91°; B4-C5-C6-C7 180°; C5-C6-C7-C8 -93° | 0.90 |

O=C(O)BCc1ccc(F)cc1:

| conformer | shape | ΔE (kcal/mol) |
| --- | --- | --- |
| 1 | O1-C2-O3-H13 -1°; O1-C2-B4-C5 -96°; C2-B4-C5-C6 -99°; B4-C5-C6-C7 -87° | 0.00 |
| 2 | O1-C2-O3-H13 1°; O1-C2-B4-C5 -9°; C2-B4-C5-C6 93°; B4-C5-C6-C7 87° | 0.36 |
| 3 | O1-C2-O3-H13 0°; O1-C2-B4-C5 -91°; C2-B4-C5-C6 7°; B4-C5-C6-C7 -71° | 0.61 |
| 4 | O1-C2-O3-H13 1°; O1-C2-B4-C5 85°; C2-B4-C5-C6 174°; B4-C5-C6-C7 -119° | 1.04 |

O=C(O)BCc1ccncc1:

| conformer | shape | ΔE (kcal/mol) |
| --- | --- | --- |
| 1 | O1-C2-O3-H12 -1°; O1-C2-B4-C5 -92°; C2-B4-C5-C6 -100°; B4-C5-C6-C7 -90° | 0.00 |
| 2 | O1-C2-O3-H12 -1°; O1-C2-B4-C5 68°; C2-B4-C5-C6 -105°; B4-C5-C6-C7 76° | 0.38 |
| 3 | O1-C2-O3-H12 0°; O1-C2-B4-C5 -3°; C2-B4-C5-C6 -179°; B4-C5-C6-C7 90° | 2.79 |
| 4 | O1-C2-O3-H12 -179°; O1-C2-B4-C5 4°; C2-B4-C5-C6 92°; B4-C5-C6-C7 -84° | 4.65 |
| 5 | O1-C2-O3-H12 179°; O1-C2-B4-C5 2°; C2-B4-C5-C6 178°; B4-C5-C6-C7 -90° | 6.63 |

O=C(O)CB[C@H]1CO1:

| conformer | shape | ΔE (kcal/mol) |
| --- | --- | --- |
| 1 | O1-C2-O3-H9 1°; O1-C2-C4-B5 -93°; C2-C4-B5-C6 144°; C4-B5-C6-C7 -58° | 0.00 |
| 2 | O1-C2-O3-H9 0°; O1-C2-C4-B5 94°; C2-C4-B5-C6 150°; C4-B5-C6-C7 -59° | 0.22 |
| 3 | O1-C2-O3-H9 0°; O1-C2-C4-B5 -85°; C2-C4-B5-C6 5°; C4-B5-C6-C7 127° | 0.77 |
| 4 | O1-C2-O3-H9 0°; O1-C2-C4-B5 -93°; C2-C4-B5-C6 -164°; C4-B5-C6-C7 133° | 1.45 |